Computed conformers of C[C@@H]1C[C@@H](S)[C@H](Nc2cnnn2[Si](C)(C)C)CCO1 (isolated molecules, atoms numbered as in the SMILES, hydrogens last, from a machine-learned potential, ±0.4 kJ/mol):

conformer: shape | energy above the lowest (kJ/mol)
1: C3-C4-S5-H27 -70°; C4-C6-N7-C8 63°; C6-N7-C8-C9 18°; N11-N12-Si13-C14 111°; hydrogen bond N7-H···O19 2.19 Å | 0.0
2: C3-C4-S5-H27 71°; C4-C6-N7-C8 163°; C6-N7-C8-C9 0°; N11-N12-Si13-C14 -10° | 5.7
3: C3-C4-S5-H27 -71°; C4-C6-N7-C8 159°; C6-N7-C8-C9 1°; N11-N12-Si13-C14 115° | 10.6
4: C3-C4-S5-H27 75°; C4-C6-N7-C8 163°; C6-N7-C8-C9 2°; N11-N12-Si13-C14 -124° | 13.4
5: C3-C4-S5-H27 61°; C4-C6-N7-C8 68°; C6-N7-C8-C9 -81°; N11-N12-Si13-C14 4° | 13.9